Heats of reaction, computed (isolated molecules, 298.15 K, ±1.8 to 4 kJ/mol)

reaction,ΔH (kJ/mol),Gibbs energy of reaction (kJ/mol)
CC(=O)CC#C[N+](=O)[O-] + methylamine (CN) ⇌ CN=C(C)CC#C[N+](=O)[O-] + water (O),-6.7,-3.1
CC(=O)CC#C[N+](=O)[O-] + hydrogen ([H][H]) ⇌ CC(=O)CC=C[N+](=O)[O-],-243.8,-203.7
CC(=O)CC#C[N+](=O)[O-] + hydrogen ([H][H]) ⇌ CC(O)CC#C[N+](=O)[O-],-68.9,-30.3
CC(=O)CC#C[N+](=O)[O-] + hydrogen cyanide (C#N) ⇌ CC(O)(C#N)CC#C[N+](=O)[O-],-45.5,4.2
CC(=O)CC#C[N+](=O)[O-] + chlorine (ClCl) ⇌ O=C(CCl)CC#C[N+](=O)[O-] + hydrogen chloride (Cl),-101.2,-97.3
CC(=O)CC#C[N+](=O)[O-] + hydroxylamine (NO) ⇌ CC(CC#C[N+](=O)[O-])=NO + water (O),-47.5,-41.9
CC(=O)CC#C[N+](=O)[O-] + 3 hydrogen ([H][H]) ⇌ CC(=O)CC#CN + 2 water (O),-513.4,-500.6
CC(=O)CC#C[N+](=O)[O-] + methanol (CO) ⇌ COC(C)(O)CC#C[N+](=O)[O-],-47.7,9.8
C#CC1CCCC(CN)N1 + methane (C) ⇌ acetylene (C#C) + CC1CCCC(CN)N1,20.7,20.8
C#CC1CCCC(CN)N1 + hydrogen ([H][H]) ⇌ C=CC1CCCC(CN)N1,-172.2,-134.8
C#CC1CCCC(CN)N1 + chlorine (ClCl) ⇌ C#CC1CC(Cl)CC(CN)N1 + hydrogen chloride (Cl),-125.6,-124.4
C#CC1CCCC(CN)N1 + chlorine (ClCl) ⇌ C#CC1CCC(Cl)C(CN)N1 + hydrogen chloride (Cl),-125.1,-122.7
C#CC1CCCC(CN)N1 + methane (C) ⇌ C#CC1CCCC(C)N1 + methylamine (CN),24.1,15.5
CC(=O)Oc1cccc(C(=O)CS(C)(=O)=O)c1 + chlorine (ClCl) ⇌ CC(=O)Oc1cccc(C(=O)CS(C)(=O)=O)c1Cl + hydrogen chloride (Cl),-99.9,-97.2
CC(=O)Oc1cccc(C(=O)CS(C)(=O)=O)c1 + chlorine (ClCl) ⇌ CC(=O)Oc1cccc(C(=O)CS(=O)(=O)CCl)c1 + hydrogen chloride (Cl),-89.2,-85.9
CC(=O)Oc1cccc(C(=O)CS(C)(=O)=O)c1 + nitric acid (O[N+](=O)[O-]) ⇌ CC(=O)Oc1ccc([N+](=O)[O-])c(C(=O)CS(C)(=O)=O)c1 + water (O),-105.5,-97.9
CC(=O)Oc1cccc(C(=O)CS(C)(=O)=O)c1 + hydrogen cyanide (C#N) ⇌ CC(=O)Oc1cccc(C(O)(C#N)CS(C)(=O)=O)c1,-42.7,8.2
CC(=O)Oc1cccc(C(=O)CS(C)(=O)=O)c1 + water (O) ⇌ acetic acid (CC(=O)O) + CS(=O)(=O)CC(=O)c1cccc(O)c1,-9.0,-15.4
CC(=O)Oc1cccc(C(=O)CS(C)(=O)=O)c1 + chlorine (ClCl) ⇌ CC(=O)Oc1cccc(C(=O)C(Cl)S(C)(=O)=O)c1 + hydrogen chloride (Cl),-90.4,-87.7
CC(=O)Oc1cccc(C(=O)CS(C)(=O)=O)c1 + methylamine (CN) ⇌ CN=C(CS(C)(=O)=O)c1cccc(OC(C)=O)c1 + water (O),-5.3,0.5
CC(=O)Oc1cccc(C(=O)CS(C)(=O)=O)c1 + nitric acid (O[N+](=O)[O-]) ⇌ CC(=O)Oc1cccc(C(=O)CS(C)(=O)=O)c1[N+](=O)[O-] + water (O),-89.5,-80.0
N=CCCCO + methane (C) ⇌ CCC=N + ethanol (CCO),21.0,10.4
N=CCCCO + hydrogen ([H][H]) ⇌ NCCCCO,-96.3,-58.8
N=CCCCO + methane (C) ⇌ CC=N + 1-propanol (CCCO),21.3,9.5
N=CCCCO + chlorine (ClCl) ⇌ N=CCC(Cl)CO + hydrogen chloride (Cl),-125.9,-123.6
N=CCCCO ⇌ C=CCC=N + water (O),45.3,-4.9
N=CCCCO ⇌ N=CCCC=O + hydrogen ([H][H]),72.2,33.0
N=CCCCO + chlorine (ClCl) ⇌ N=CC(Cl)CCO + hydrogen chloride (Cl),-116.4,-116.9
CS(=O)(=O)c1c[nH]c2cc(C(F)(F)F)ccc12 + methane (C) ⇌ Cc1ccc2c(S(C)(=O)=O)c[nH]c2c1 + fluoroform (FC(F)F),22.6,11.9
CS(=O)(=O)c1c[nH]c2cc(C(F)(F)F)ccc12 + chlorine (ClCl) ⇌ CS(=O)(=O)c1c[nH]c2cc(C(F)(F)F)c(Cl)cc12 + hydrogen chloride (Cl),-105.2,-101.8
CS(=O)(=O)c1c[nH]c2cc(C(F)(F)F)ccc12 + nitric acid (O[N+](=O)[O-]) ⇌ CS(=O)(=O)c1c([N+](=O)[O-])[nH]c2cc(C(F)(F)F)ccc12 + water (O),-87.6,-79.3
CS(=O)(=O)c1c[nH]c2cc(C(F)(F)F)ccc12 + nitric acid (O[N+](=O)[O-]) ⇌ CS(=O)(=O)c1c[nH]c2cc(C(F)(F)F)cc([N+](=O)[O-])c12 + water (O),-99.3,-90.5
CS(=O)(=O)c1c[nH]c2cc(C(F)(F)F)ccc12 + chlorine (ClCl) ⇌ CS(=O)(=O)c1c[nH]c2c(Cl)c(C(F)(F)F)ccc12 + hydrogen chloride (Cl),-110.8,-107.7
CS(=O)(=O)c1c[nH]c2cc(C(F)(F)F)ccc12 + chlorine (ClCl) ⇌ O=S(=O)(CCl)c1c[nH]c2cc(C(F)(F)F)ccc12 + hydrogen chloride (Cl),-98.8,-95.1
CC(=O)C(N)C(=O)NCc1ccccc1 + chlorine (ClCl) ⇌ NC(C(=O)CCl)C(=O)NCc1ccccc1 + hydrogen chloride (Cl),-103.4,-98.6
CC(=O)C(N)C(=O)NCc1ccccc1 + chlorine (ClCl) ⇌ CC(=O)C(N)C(=O)NCc1ccccc1Cl + hydrogen chloride (Cl),-126.3,-122.4
CC(=O)C(N)C(=O)NCc1ccccc1 + water (O) ⇌ CC(O)(O)C(N)C(=O)NCc1ccccc1,-28.9,24.3
CC(=O)C(N)C(=O)NCc1ccccc1 + hydrogen ([H][H]) ⇌ CC(O)C(N)C(=O)NCc1ccccc1,-61.5,-23.0
CC(=O)C(N)C(=O)NCc1ccccc1 + hydrogen cyanide (C#N) ⇌ CC(O)(C#N)C(N)C(=O)NCc1ccccc1,-50.9,2.4
CC(=O)C(N)C(=O)NCc1ccccc1 + methylamine (CN) ⇌ CN=C(C)C(N)C(=O)NCc1ccccc1 + water (O),-3.8,1.7
CC(=O)C(N)C(=O)NCc1ccccc1 + nitric acid (O[N+](=O)[O-]) ⇌ CC(=O)C(N)C(=O)NCc1cccc([N+](=O)[O-])c1 + water (O),-129.3,-120.0
CC(=O)C(N)C(=O)NCc1ccccc1 + methane (C) ⇌ acetone (CC(C)=O) + NCC(=O)NCc1ccccc1,26.3,13.3